## Reaction enthalpies from bond strengths, calculated (gas phase, 298.15 K, bond dissociation enthalpies in kJ/mol, from a machine-learned potential, ±1.8 kJ/mol)

N#CC=CC(N)O + [H][H] (hydrogen) -> NCO + C=CC#N (acrylonitrile)
Broken: C-C in N#CC=CC(N)O 419, H-H in [H][H] (hydrogen) 435
Formed: C-H in NCO 396, C-H in C=CC#N (acrylonitrile) 475
ΔH = 854 - 871 = -17 kJ/mol